Calculated enthalpies of isomers (gas phase, 298.15 K, machine-learned potential, ±0.3 kcal/mol):

C10H14OSi:

| isomer | enthalpy above the lowest of these (kcal/mol) |
| --- | --- |
| OCC/C=C\c1cccc([SiH3])c1 | 2.4 |
| OCC/C=C/c1cccc([SiH3])c1 | 0.0 |

C13H15F3N4O4:

| isomer | enthalpy above the lowest of these (kcal/mol) |
| --- | --- |
| NC(=O)[C@@H]1CCNC[C@H](OC(=O)c2cnc(OC(F)(F)F)cn2)C1 | 1.1 |
| NC(=O)[C@@H]1CCNC[C@@H](OC(=O)c2cnc(OC(F)(F)F)cn2)C1 | 0.0 |